Vibrations of c1cnc2ccoc2c1, C7H5NO (computed, isolated molecules, harmonic)

Vibrational wavenumbers, cm⁻¹: 221, 250, 429, 431, 551, 590, 599, 633, 759, 772, 794, 811, 879, 888, 914, 947, 986, 1042, 1052, 1122, 1158, 1193, 1275, 1296, 1336, 1393, 1447, 1513, 1577, 1619, 1656, 3179, 3206, 3221, 3269, 3290
Zero-point energy: 2.870 eV
Entropy at 298.15 K (vibrations below 60 cm^-1 counted as 60): 324.4 J/(mol K)
Rotational constants (GHz): 3.984, 1.735, 1.209